## Enthalpies of isomers of C7H11BrO2, calculated (gas phase, 298.15 K, machine-learned potential, ±0.8 kJ/mol)

| isomer | ΔH relative to the lowest isomer listed (kJ/mol) |
| --- | --- |
| CC(=O)CC[C@@H](Br)[C@H]1CO1 | 4 |
| CC(=O)CC[C@@H](Br)[C@@H]1CO1 | 0 |